Bond dissociation enthalpies (computed, gas phase, 298.15 K, from a machine-learned potential, ±2 kJ/mol):

C=C(C)C=CC(C=O)C(=C)C:

bond,radicals formed,bond dissociation enthalpy (kJ/mol)
C-C,C=[C]C + [CH]=CC(C=O)C(=C)C,478
C-H,[CH]=C(C)C=CC(C=O)C(=C)C + [H],472
C-H,[CH]=C(C)C(C=O)C=CC(=C)C + [H],469
C-H,C=C(C)C=[C]C(C=O)C(=C)C + [H],454
C-H,C=C(C)[C]=CC(C=O)C(=C)C + [H],435
C-C,C=[C]C(C=O)C=CC(=C)C + [CH3],418
C-C,C=[C]C=CC(C=O)C(=C)C + [CH3],383
C-H,[CH2]C(=C)C=CC(C=O)C(=C)C + [H],380
C-H,C=C(C)C=CC([C]=O)C(=C)C + [H],372
C-H,[CH2]C(=C)C(C=O)C=CC(=C)C + [H],371
C-C,[CH]=CC(=C)C + C=C(C)[CH]C=O,342
C-H,C=C(C)C=C[C](C=O)C(=C)C + [H],309
C-C,C=C(C)C=C[CH]C=O + C=[C]C,306
C-C,C=C(C)[CH]C=CC(=C)C + [CH]=O,231

C=C(C)C=CC(C=O)CC:

bond,radicals formed,bond dissociation enthalpy (kJ/mol)
C-C,C=[C]C + [CH]=CC(C=O)CC,479
C-H,[CH]=C(C)C=CC(C=O)CC + [H],472
C-H,C=C(C)C=[C]C(C=O)CC + [H],456
C-H,C=C(C)[C]=CC(C=O)CC + [H],434
C-H,[CH2]CC(C=O)C=CC(=C)C + [H],424
C-H,C=C(C)C=CC([CH]C)C=O + [H],415
C-C,C=[C]C=CC(C=O)CC + [CH3],384
C-C,[CH]=CC(=C)C + CC[CH]C=O,382
C-H,[CH2]C(=C)C=CC(C=O)CC + [H],381
C-C,[CH2]C(C=O)C=CC(=C)C + [CH3],377
C-H,C=C(C)C=CC([C]=O)CC + [H],373
C-H,C=C(C)C=C[C](C=O)CC + [H],312
C-C,C=C(C)C=C[CH]C=O + [CH2]C,271
C-C,C=C(C)C=C[CH]CC + [CH]=O,266

C=C(C)C=CC(C=O)CC(=O)O:

bond,radicals formed,bond dissociation enthalpy (kJ/mol)
C-C,C=[C]C + [CH]=CC(C=O)CC(=O)O,479
C-H,[CH]=C(C)C=CC(C=O)CC(=O)O + [H],473
O-H,C=C(C)C=CC(C=O)CC([O])=O + [H],462
C-O,C=C(C)C=CC(C=O)C[C]=O + [OH],460
C-H,C=C(C)C=[C]C(C=O)CC(=O)O + [H],456
C-H,C=C(C)[C]=CC(C=O)CC(=O)O + [H],433
C-H,C=C(C)C=CC([CH]C(=O)O)C=O + [H],401
C-C,[CH2]C(C=O)C=CC(=C)C + O=[C]O,394
C-C,C=[C]C=CC(C=O)CC(=O)O + [CH3],390
C-C,[CH]=CC(=C)C + O=C[CH]CC(=O)O,387
C-H,[CH2]C(=C)C=CC(C=O)CC(=O)O + [H],381
C-H,C=C(C)C=CC([C]=O)CC(=O)O + [H],380
C-H,C=C(C)C=C[C](C=O)CC(=O)O + [H],319
C-C,C=C(C)C=C[CH]CC(=O)O + [CH]=O,272
C-C,C=C(C)C=C[CH]C=O + [CH2]C(=O)O,261